Bond dissociation enthalpies, computed (gas phase, 298.15 K, ±2 kJ/mol)

CC(=O)CC(=O)C=CCCN

bond: radicals formed, bond dissociation enthalpy (kJ/mol)
C-H: CC(=O)CC(=O)[C]=CCCN + [H], 470
C-H: CC(=O)CC(=O)C=[C]CCN + [H], 446
C-C: [CH]=CC(=O)CC(C)=O + [CH2]CN, 431
N-H: CC(=O)CC(=O)C=CCC[NH] + [H], 421
C-C: CC(=O)C[C]=O + [CH]=CCCN, 412
C-H: [CH2]C(=O)CC(=O)C=CCCN + [H], 403
C-H: CC(=O)[CH]C(=O)C=CCCN + [H], 393
C-H: CC(=O)CC(=O)C=CC[CH]N + [H], 387
C-N: [CH2]CC=CC(=O)CC(C)=O + [NH2], 362
C-C: [CH3] + NCCC=CC(=O)C[C]=O, 357
C-H: CC(=O)CC(=O)C=C[CH]CN + [H], 351
C-C: C[C]=O + [CH2]C(=O)C=CCCN, 328
C-C: [CH2]C(C)=O + NCCC=C[C]=O, 325
C-C: [CH2]C=CC(=O)CC(C)=O + [CH2]N, 277

CC(=O)CC(=O)C=CCCO

C-H: CC(=O)CC(=O)[C]=CCCO + [H], 467
O-H: CC(=O)CC(=O)C=CCC[O] + [H], 448
C-H: CC(=O)CC(=O)C=[C]CCO + [H], 441
C-C: [CH]=CC(=O)CC(C)=O + [CH2]CO, 434
C-C: CC(=O)C[C]=O + [CH]=CCCO, 414
C-H: [CH2]C(=O)CC(=O)C=CCCO + [H], 403
C-O: [CH2]CC=CC(=O)CC(C)=O + [OH], 402
C-H: CC(=O)CC(=O)C=CC[CH]O + [H], 395
C-H: CC(=O)[CH]C(=O)C=CCCO + [H], 391
C-C: [CH3] + O=[C]CC(=O)C=CCCO, 364
C-H: CC(=O)CC(=O)C=C[CH]CO + [H], 353
C-C: [CH2]C(C)=O + O=[C]C=CCCO, 330
C-C: C[C]=O + [CH2]C(=O)C=CCCO, 328
C-C: [CH2]C=CC(=O)CC(C)=O + [CH2]O, 299

CC(=O)CC(=O)C=CCCc1ccccc1

C-H: CC(=O)CC(=O)C=CCCc1[c]cccc1 + [H], 475
C-H: CC(=O)CC(=O)C=CCCc1cc[c]cc1 + [H], 472
C-H: CC(=O)CC(=O)C=CCCc1c[c]ccc1 + [H], 470
C-H: CC(=O)CC(=O)[C]=CCCc1ccccc1 + [H], 461
C-H: CC(=O)CC(=O)C=[C]CCc1ccccc1 + [H], 451
C-C: [CH2]CC=CC(=O)CC(C)=O + [c]1ccccc1, 440
C-C: [CH]=CC(=O)CC(C)=O + [CH2]Cc1ccccc1, 437
C-C: CC(=O)C[C]=O + [CH]=CCCc1ccccc1, 420
C-H: [CH2]C(=O)CC(=O)C=CCCc1ccccc1 + [H], 409
C-H: CC(=O)[CH]C(=O)C=CCCc1ccccc1 + [H], 394
C-H: CC(=O)CC(=O)C=CC[CH]c1ccccc1 + [H], 378
C-C: [CH3] + O=[C]CC(=O)C=CCCc1ccccc1, 365
C-H: CC(=O)CC(=O)C=C[CH]Cc1ccccc1 + [H], 349
C-C: C[C]=O + [CH2]C(=O)C=CCCc1ccccc1, 336
C-C: [CH2]C(C)=O + O=[C]C=CCCc1ccccc1, 332
C-C: [CH2]C=CC(=O)CC(C)=O + [CH2]c1ccccc1, 262